**Bonds broken and formed, computed (isolated molecules, 298.15 K, bond dissociation enthalpies in kcal/mol, ±0.6 kcal/mol)**

C#CC=CNC(C=C)c1ccc(C)cc1 + water, O → Cc1ccc(O)cc1 + C#CC=CNCC=C; broken C-C in C#CC=CNC(C=C)c1ccc(C)cc1 79.9, O-H in water, O 118.6; formed C-O in Cc1ccc(O)cc1 111.2, C-H in C#CC=CNCC=C 76.8; ΔH 198.5 - 188.0 = 10.5 kcal/mol